Computed geometry (gas phase, Å, at the energy minimum):

23
C8H11N3O
C 0.699 0.586 1.558
H -0.761 2.626 -3.063
H -0.673 3.028 -1.355
H 0.662 -3.086 4.106
N 0.496 -2.720 3.186
O 1.606 -0.852 3.805
H -0.134 -2.552 0.650
H -0.087 -0.314 -3.396
H -0.303 -3.070 2.692
C -0.016 -1.475 0.622
H 0.783 2.492 -2.211
C -0.299 2.350 -2.120
C 0.338 1.204 0.385
H -1.522 0.695 -3.675
H 1.137 1.144 2.374
H 0.490 2.264 0.263
N -0.372 -0.907 -0.529
H -1.604 -0.706 -2.591
C 0.914 -1.432 2.987
C -0.226 0.421 -0.649
N -0.655 0.982 -1.818
C 0.509 -0.791 1.710
C -0.981 0.112 -2.933

Structure: CN(C)c1ccc(C(N)=O)cn1

23
C8H11N3O
N 1.706 0.313 -0.344
H -0.875 -1.840 -2.477
H 4.801 1.840 0.931
O 2.927 1.837 2.615
C -0.593 -0.406 -0.149
H 3.832 1.045 -0.296
H -1.610 -0.242 -2.695
C -2.974 -0.838 -0.088
C 1.662 0.760 0.915
C -0.618 0.088 1.165
H -2.623 -1.676 -2.449
H 0.542 1.056 2.704
H -1.512 0.022 1.764
H 0.702 -0.580 -1.880
H -2.972 -1.251 0.919
C -1.693 -1.195 -2.161
H -3.725 -1.373 -0.663
H -3.262 0.217 -0.030
C 2.895 1.396 1.478
C 0.519 0.667 1.697
N -1.684 -1.028 -0.721
N 3.939 1.435 0.623
C 0.615 -0.245 -0.857

Structure: CN(C)c1ccc(C(N)=O)nc1

26
C10H14N2
H 1.003 -1.554 -3.060
H 0.865 3.911 2.340
C 0.160 -0.828 -1.209
H -1.339 -1.855 -0.042
C 0.075 1.109 0.768
N 0.921 1.259 -0.255
H 1.643 0.491 -2.012
C -0.969 -2.510 -2.826
H 0.689 -3.973 -2.600
H -0.170 -3.572 -1.046
N 0.032 2.127 1.700
H -1.657 1.606 2.829
C 0.943 0.318 -1.202
H -0.568 2.768 3.570
H -1.415 -0.163 1.714
C -0.609 1.863 2.969
H -0.123 1.054 3.528
H 1.401 3.369 0.739
H 2.044 2.591 2.187
C -0.752 -0.028 0.875
H -1.050 -2.684 -3.888
C -0.703 -0.982 -0.121
C 0.262 -1.807 -2.315
C 0.064 -3.279 -2.059
C 1.152 3.048 1.744
H -1.900 -2.280 -2.328

Structure: CN(C)c1ccc(C2CC2)cn1